# Calculated effects of one substituent (isolated molecules, 298.15 K, machine-learned potential, ±2 kJ/mol)

## Bond dissociation enthalpy

| substituent | molecule | product | bond dissociation enthalpy (kJ/mol) |
| --- | --- | --- | --- |
| vinyl | C=CCCOC=O | C=C[CH]COC=O + [H] | 362.6 |
| methoxycarbonyl | COC(=O)CCOC=O | COC(=O)[CH]COC=O + [H] | 402.1 |
| propynyl | CC#CCCOC=O | CC#C[CH]COC=O + [H] | 374.0 |
| 4-chlorophenyl | O=COCCc1ccc(Cl)cc1 | O=COC[CH]c1ccc(Cl)cc1 + [H] | 373.6 |
| dimethylphosphino | CP(C)CCOC=O | CP(C)[CH]COC=O + [H] | 401.6 |
| trimethylsilyl | C[Si](C)(C)CCOC=O | C[Si](C)(C)[CH]COC=O + [H] | 410.1 |
| difluoromethyl | O=COCCC(F)F | O=COC[CH]C(F)F + [H] | 433.5 |
| 4-nitrophenyl | O=COCCc1ccc([N+](=O)[O-])cc1 | O=COC[CH]c1ccc([N+](=O)[O-])cc1 + [H] | 371.3 |
| ethyl | CCCCOC=O | CC[CH]COC=O + [H] | 418.8 |
| oxiranyl | O=COCCC1CO1 | O=COC[CH]C1CO1 + [H] | 407.4 |
| trifluoromethoxy | O=COCCOC(F)(F)F | O=COC[CH]OC(F)(F)F + [H] | 412.1 |
| cyanomethyl | N#CCCCOC=O | N#CC[CH]COC=O + [H] | 424.2 |

| substituent | molecule | product | bond dissociation enthalpy (kJ/mol) |
| --- | --- | --- | --- |
| methylthio | CSc1cccc(CC2CO2)c1 | CSc1[c]c(CC2CO2)ccc1 + [H] | 471.7 |
| chloromethyl | ClCc1cccc(CC2CO2)c1 | ClCc1[c]c(CC2CO2)ccc1 + [H] | 473.2 |
| methylsulfonyl | CS(=O)(=O)c1cccc(CC2CO2)c1 | CS(=O)(=O)c1[c]c(CC2CO2)ccc1 + [H] | 477.9 |
| 4-pyridyl | c1cc(CC2CO2)cc(-c2ccncc2)c1 | [c]1c(CC2CO2)cccc1-c1ccncc1 + [H] | 473.4 |
| hydroxy | Oc1cccc(CC2CO2)c1 | Oc1[c]c(CC2CO2)ccc1 + [H] | 476.8 |
| H | benzyloxirane (c1ccc(CC2CO2)cc1) | [c]1ccccc1CC1CO1 + [H] | 470.4 |
| phenyl | c1ccc(-c2cccc(CC3CO3)c2)cc1 | [c]1c(CC2CO2)cccc1-c1ccccc1 + [H] | 472.2 |

## Deprotonation enthalpy

| substituent | molecule | product | deprotonation enthalpy (kJ/mol) |
| --- | --- | --- | --- |
| phenoxy | C[Si](C)(C)C(N)(C#N)COc1ccccc1 | C[Si](C)(C)C([NH-])(C#N)COc1ccccc1 | 1542.4 |
| trifluoromethyl | C[Si](C)(C)C(N)(C#N)CC(F)(F)F | C[Si](C)(C)C([NH-])(C#N)CC(F)(F)F | 1539.0 |
| propargyl | C#CCCC(N)(C#N)[Si](C)(C)C | C#CCCC([NH-])(C#N)[Si](C)(C)C | 1544.9 |
| carbamoyl | C[Si](C)(C)C(N)(C#N)CC(N)=O | C[Si](C)(C)C([NH-])(C#N)CC(N)=O | 1490.4 |
| H | CC(N)(C#N)[Si](C)(C)C | CC([NH-])(C#N)[Si](C)(C)C | 1567.1 |
| dimethylphosphino | CP(C)CC(N)(C#N)[Si](C)(C)C | CP(C)CC([NH-])(C#N)[Si](C)(C)C | 1556.2 |
| hydroxymethyl | C[Si](C)(C)C(N)(C#N)CCO | C[Si](C)(C)C([NH-])(C#N)CCO | 1505.8 |
| bromo | C[Si](C)(C)C(N)(C#N)CBr | C[Si](C)(C)C([NH-])(C#N)CBr | 1539.2 |